Torsional energies, calculated (gas phase, the rest relaxed at each angle, atoms numbered as in the SMILES, hydrogens last, ±0.4 kJ/mol)

C/C=C/c1ccc(N)cc1:

C2-C3-C4-C5 angle (degrees): energy (kJ/mol)
0: 0
30: 1
60: 9
90: 15
120: 9
150: 1
180: 0
210: 1
240: 9
270: 15
300: 9
330: 1

Nc1ccc([C@@H]2CNC2=O)cc1:

C4-C5-C6-C7 angle (degrees): energy (kJ/mol)
0: 5
30: 3
60: 1
90: 1
120: 1
150: 1
180: 5
210: 2
240: 0
270: 0
300: 1
330: 2

O=C1NC[C@@H]1OC(F)(F)F:

C5-O6-C7-F8 angle (degrees): energy (kJ/mol)
0: 9
30: 4
60: 0
90: 5
120: 9
150: 4
180: 0
210: 5
240: 9
270: 4
300: 0
330: 5

CC#Cc1cccc(CCl)c1:

C7-C8-C9-Cl10 angle (degrees): energy (kJ/mol)
0: 5
30: 3
60: 1
90: 0
120: 1
150: 3
180: 5
210: 3
240: 1
270: 0
300: 1
330: 3